A relaxed molecule, computed positions (Å). Atoms in the order of the SMILES, hydrogens last

C[S@](=O)[C@@H](O)/C=C/N

Double bonds: S2=O3, C6=C7

C4 [C@@H]: H12, O5, C6 clockwise seen from S2
C6=C7 E: C4 and N8 on opposite sides

atom x y z
C1 -1.031 1.829 0.845
S2 -0.371 0.530 1.888
O3 0.525 1.178 2.891
C4 0.824 -0.147 0.646
O5 1.798 -0.793 1.411
C6 0.157 -1.080 -0.286
C7 0.038 -0.808 -1.591
N8 -0.671 -1.557 -2.515
H9 -1.499 1.375 -0.028
H10 -0.217 2.493 0.560
H11 -1.771 2.370 1.429
H12 1.228 0.729 0.124
H13 1.979 -0.211 2.166
H14 -0.246 -1.992 0.138
H15 0.472 0.099 -1.994
H16 -0.894 -2.496 -2.227
H17 -0.320 -1.520 -3.456